# Calculated geometry of N[C@H]1CO[C@@H](c2ccccc2)C1, C10H13NO (gas phase, Å, at the energy minimum)

Rotational constants (GHz): 2.030, 0.613, 0.588

25
N[C@H]1CO[C@@H](c2ccccc2)C1 C10H13NO
C -0.5720 -3.2845 0.8975
C 0.5016 0.8851 0.7343
H -2.0018 -0.2055 0.8368
H 1.5464 -3.6436 0.8765
C 0.7647 -2.8970 0.8629
C 1.2980 1.2717 -0.5314
C 0.2587 2.0139 -1.3800
H -2.6064 -2.6074 0.9188
H -0.1035 0.5954 -2.8033
H -0.8327 -4.3325 0.9376
H 0.0210 3.5711 0.1021
H 2.1389 -1.2561 0.7893
H 0.7237 2.7323 -2.0538
C 0.1018 -0.5711 0.7909
H 2.1154 1.9442 -0.2691
C 1.0967 -1.5501 0.8122
C -0.5253 2.7036 -0.2815
O -0.6619 1.7136 0.7344
H -1.5220 3.0043 -0.5933
H -1.1082 0.5132 -1.5344
N -0.6356 1.1608 -2.1547
H 1.7128 0.4043 -1.0408
C -1.5662 -2.3150 0.8848
H 1.0884 1.1125 1.6292
C -1.2323 -0.9635 0.8353